Conformers, calculated (gas phase, atoms numbered as in the SMILES, hydrogens last, ±0.1 kcal/mol)

C#C[C@]12C[C@](C=C)(NC)C[C@]1(NC)C[C@H](SC#CN)C[C@@H]2[C@H](N)O:

conformer	shape	relative energy (kcal/mol)
1	C4-C5-C6-C7 -103°; C4-C5-N8-C9 -166°; C10-C11-N12-C13 -74°; C14-C15-S16-C17 -62°; C20-C21-C22-N23 173°; C2 on C3 axial; C4 on C3 equatorial; C10 on C11 equatorial; N12 on C11 axial; S16 on C15 equatorial; C22 on C21 equatorial	0.00
2	C4-C5-C6-C7 -98°; C4-C5-N8-C9 -167°; C10-C11-N12-C13 -70°; C14-C15-S16-C17 -62°; C20-C21-C22-N23 176°; C2 on C3 axial; C4 on C3 equatorial; C10 on C11 equatorial; N12 on C11 axial; S16 on C15 equatorial; C22 on C21 equatorial	0.06
3	C4-C5-C6-C7 -98°; C4-C5-N8-C9 -168°; C10-C11-N12-C13 -70°; C14-C15-S16-C17 173°; C20-C21-C22-N23 -77°; C2 on C3 axial; C4 on C3 equatorial; C10 on C11 equatorial; N12 on C11 axial; S16 on C15 equatorial; C22 on C21 equatorial	2.46
4	C4-C5-C6-C7 129°; C4-C5-N8-C9 73°; C10-C11-N12-C13 -75°; C14-C15-S16-C17 65°; C20-C21-C22-N23 176°; C2 on C3 axial; C4 on C3 equatorial; C10 on C11 equatorial; N12 on C11 axial; S16 on C15 equatorial; C22 on C21 equatorial	2.51
5	C4-C5-C6-C7 115°; C4-C5-N8-C9 -174°; C10-C11-N12-C13 -78°; C14-C15-S16-C17 173°; C20-C21-C22-N23 178°; C2 on C3 axial; C4 on C3 equatorial; C10 on C11 equatorial; N12 on C11 axial; S16 on C15 equatorial; C22 on C21 equatorial	2.57

C#C[C@]12C[C@](C=C)(NC)C[C@@]1(NC)C[C@@H](SC#CN)C[C@@H]2[C@@H](N)O:

conformer	shape	relative energy (kcal/mol)
1	C4-C5-C6-C7 -149°; C4-C5-N8-C9 55°; C10-C11-N12-C13 59°; C14-C15-S16-C17 58°; C20-C21-C22-N23 179°; C2 on C3 equatorial; C4 on C3 axial; C10 on C11 equatorial; N12 on C11 axial; S16 on C15 equatorial; C22 on C21 axial; hydrogen bond O24-H···N12 1.84 Å	0.00
2	C4-C5-C6-C7 -143°; C4-C5-N8-C9 50°; C10-C11-N12-C13 58°; C14-C15-S16-C17 67°; C20-C21-C22-N23 60°	0.67
3	C4-C5-C6-C7 -108°; C4-C5-N8-C9 -161°; C10-C11-N12-C13 75°; C14-C15-S16-C17 70°; C20-C21-C22-N23 -175°	3.82
4	C4-C5-C6-C7 111°; C4-C5-N8-C9 -177°; C10-C11-N12-C13 72°; C14-C15-S16-C17 -58°; C20-C21-C22-N23 29°; hydrogen bond N8-H···N12 2.28 Å	4.76
5	C4-C5-C6-C7 -17°; C4-C5-N8-C9 57°; C10-C11-N12-C13 171°; C14-C15-S16-C17 -175°; C20-C21-C22-N23 -176°	6.21

C#C[C@]12C[C@H](N(C)C)C[C@H](N)C[C@H]1CCS2:

conformer	shape	relative energy (kcal/mol)
1	C4-C5-N6-C7 -55°; C9-C10-N11-H30 55°	0.00
2	C4-C5-N6-C7 163°; C9-C10-N11-H30 173°	0.80
3	C4-C5-N6-C7 77°; C9-C10-N11-H30 -64°	2.01
4	C4-C5-N6-C7 177°; C9-C10-N11-H30 177°	2.71
5	C4-C5-N6-C7 160°; C9-C10-N11-H30 59°	2.94

C#C[C@]12C[C@H](N(C)C)C[C@H](N)C[C@@H]1CCS2:

conformer	shape	relative energy (kcal/mol)
1	C4-C5-N6-C7 154°; C9-C10-N11-H30 -64°	0.00
2	C4-C5-N6-C7 -67°; C9-C10-N11-H30 -63°	0.10
3	C4-C5-N6-C7 58°; C9-C10-N11-H30 -61°	0.82
4	C4-C5-N6-C7 43°; C9-C10-N11-H30 -62°	1.52
5	C4-C5-N6-C7 74°; C9-C10-N11-H30 179°	1.96

C#C[C@]12C[C@H](N(C)C)C[C@@H](N)C[C@@H]1CCS2:

conformer	shape	relative energy (kcal/mol)
1	C4-C5-N6-C7 -80°; C9-C10-N11-H30 -54°	0.00
2	C4-C5-N6-C7 -67°; C9-C10-N11-H30 -169°	0.05
3	C4-C5-N6-C7 -81°; C9-C10-N11-H30 -164°	1.55
4	C4-C5-N6-C7 -67°; C9-C10-N11-H30 -47°	1.63
5	C4-C5-N6-C7 163°; C9-C10-N11-H30 -53°	1.91

C#C[C@]12C[C@@H](N(C)C)C[C@H](N)C[C@H]1CCS2:

conformer	shape	relative energy (kcal/mol)
1	C4-C5-N6-C7 69°; C9-C10-N11-H30 59°	0.00
2	C4-C5-N6-C7 -70°; C9-C10-N11-H30 -175°	0.76
3	C4-C5-N6-C7 69°; C9-C10-N11-H30 -51°	0.91
4	C4-C5-N6-C7 -75°; C9-C10-N11-H30 -64°	1.61
5	C4-C5-N6-C7 163°; C9-C10-N11-H30 -177°	1.92